Electron affinities of radicals (calculated, isolated molecules, 298.15 K, machine-learned potential, ±2 kJ/mol)

radical: anion | electron affinity (kJ/mol)
[CH2]C(=O)Nc1ccc(SC)s1: [CH2-]C(=O)Nc1ccc(SC)s1 | 212
[CH2]C(=O)c1ccc(SC)s1: [CH2-]C(=O)c1ccc(SC)s1 | 220
CSc1ccc([N]C(C)=O)s1: CSc1ccc([N-]C(C)=O)s1 | 246